## Bonds broken and formed (calculated, gas phase, 298.15 K, bond dissociation enthalpies in kcal/mol, ±0.5 kcal/mol)

CNOC(C)=O + N (ammonia) → CNN + CC(=O)O (acetic acid)
Broken: N-O in CNOC(C)=O 56.8, N-H in N (ammonia) 107.2
Formed: N-N in CNN 64.3, O-H in CC(=O)O (acetic acid) 109.3
ΔH = 164.0 - 173.6 = -9.6 kcal/mol

CCOCOCc1ccco1 + F (hydrogen fluoride) → CCOCF + OCc1ccco1 (furfuryl alcohol)
Broken: C-O in CCOCOCc1ccco1 89.1, F-H in F (hydrogen fluoride) 136.3
Formed: C-F in CCOCF 115.9, O-H in OCc1ccco1 (furfuryl alcohol) 106.1
ΔH = 225.4 - 222.0 = 3.4 kcal/mol

CNC(=O)CC(C)(C)C + Cl (hydrogen chloride) → CCl (chloromethane) + CC(C)(C)CC(N)=O
Broken: C-N in CNC(=O)CC(C)(C)C 94.7, Cl-H in Cl (hydrogen chloride) 103.0
Formed: C-Cl in CCl (chloromethane) 83.6, N-H in CC(C)(C)CC(N)=O 111.7
ΔH = 197.7 - 195.3 = 2.4 kcal/mol

CNc1ccccc1O + Br (hydrogen bromide) → Oc1ccccc1Br + CN (methylamine)
Broken: C-N in CNc1ccccc1O 100.7, Br-H in Br (hydrogen bromide) 87.2
Formed: C-Br in Oc1ccccc1Br 84.2, N-H in CN (methylamine) 99.5
ΔH = 187.9 - 183.7 = 4.2 kcal/mol